# Calculated acidities (gas phase, 298.15 K, ±0.5 kcal/mol)

## CN(CC(=O)O)C(=O)CO

| ion formed | atom | deprotonation enthalpy (kcal/mol) |
| --- | --- | --- |
| CN(CC(=O)[O-])C(=O)CO | O | 330.1 |
| CN([CH-]C(=O)O)C(=O)CO | C | 348.6 |

## CN(CC(=O)O)C(=O)CS(C)(=O)=O

| ion formed | atom | deprotonation enthalpy (kcal/mol) |
| --- | --- | --- |
| CN(CC(=O)[O-])C(=O)CS(C)(=O)=O | O | 327.3 |
| CN(CC(=O)O)C(=O)[CH-]S(C)(=O)=O | C | 331.9 |
| CN([CH-]C(=O)O)C(=O)CS(C)(=O)=O | C | 344.0 |
| [CH2-]S(=O)(=O)CC(=O)N(C)CC(=O)O | C | 349.7 |

## CN(CC(=O)O)C(=O)C[N+](=O)[O-]

| ion formed | atom | deprotonation enthalpy (kcal/mol) |
| --- | --- | --- |
| CN(CC(=O)O)C(=O)[CH-][N+](=O)[O-] | C | 323.7 |
| CN(CC(=O)[O-])C(=O)C[N+](=O)[O-] | O | 324.3 |
| CN([CH-]C(=O)O)C(=O)C[N+](=O)[O-] | C | 340.2 |

## CN(CC(C)(C)C)C(=O)CC#N

| ion formed | atom | deprotonation enthalpy (kcal/mol) |
| --- | --- | --- |
| CN(CC(C)(C)C)C(=O)[CH-]C#N | C | 345.0 |